Calculated positions (Å) and forces (eV/Å, ±0.009), a distorted molecule. Atoms in the order of the SMILES, hydrogens last

O=C(O)CCC(=O)OC(=O)CCCl

Energy above the relaxed shape: 5.03 eV

atom x y z Fx Fy Fz
O1 0.27 -0.99 1.54 -1.38 -1.08 -0.71
C2 -0.89 -1.36 1.45 0.17 1.41 2.32
O3 -1.28 -2.67 1.56 1.06 1.42 -0.76
C4 -2.07 -0.41 1.46 5.06 1.96 -7.57
C5 -1.66 1.09 1.54 -1.00 -2.23 -5.79
C6 -0.62 1.47 0.50 7.66 3.76 1.96
O7 0.50 2.28 0.77 -6.95 -4.41 -1.61
O8 -0.73 0.84 -0.66 -2.35 -0.16 -1.04
C9 0.19 0.76 -1.70 6.74 -1.21 8.03
O10 0.07 0.91 -2.80 -3.49 1.31 -7.63
C11 1.69 0.41 -1.21 -1.68 0.97 2.64
C12 2.42 -0.51 -2.26 3.35 2.66 10.02
Cl13 1.79 -1.97 -2.13 -2.16 -5.20 -0.75
H14 -0.38 -3.02 1.48 0.08 -1.21 0.20
H15 -2.75 -0.66 2.06 -5.28 -2.01 5.17
H16 -2.48 -0.62 0.43 0.00 0.41 0.87
H17 -2.46 1.75 1.28 -0.98 0.38 0.65
H18 -1.19 1.21 2.37 2.34 1.56 5.44
H19 2.20 1.44 -1.11 -0.66 -1.38 -0.27
H20 1.57 0.02 -0.08 0.78 0.42 -2.68
H21 2.39 0.06 -3.02 0.10 2.79 -6.33
H22 3.44 -0.49 -1.66 -1.43 -0.15 -2.14